Tautomeric equilibria, calculated (isolated molecules, 298.15 K, machine-learned potential, ±1.7 kJ/mol):

| tautomer A | tautomer B | ΔH (A to B) (kJ/mol) | ΔG (A to B) (kJ/mol) | B at equilibrium (%) |
| --- | --- | --- | --- | --- |
| C=CC=CC(=CO)CO | C=CC=CC(C=O)CO | -4 | -5 | 89 |
| CC=CC=C(C=O)CO | C=CC=CC(C=O)CO | 33 | 34 | <1 |
| N#CCCCCC=CO | N#CCCCCCC=O | -36 | -39 | >99 |
| COC1=C(O)OC(C)C1 | COC1CC(C)OC1=O | -112 | -109 | >99 |
| CC(=O)N=c1cns[nH]1 | CC(=O)Nc1cnsn1 | -70 | -72 | >99 |
| C=C(O)Nc1cnsn1 | CC(=O)Nc1cnsn1 | -99 | -101 | >99 |
| C=C(O)N=c1cns[nH]1 | CC(=O)Nc1cnsn1 | -174 | -178 | >99 |
| CC(O)=Nc1cnsn1 | CC(=O)Nc1cnsn1 | -26 | -29 | >99 |
| COCCCC=C(O)O | COCCCCC(=O)O | -87 | -92 | >99 |
| CC(=O)N1CCC=C1O | CC(=O)N1CCCC1=O | -81 | -79 | >99 |
| C=C(O)N1CCCC1=O | CC(=O)N1CCCC1=O | -70 | -73 | >99 |
| C=C(O)N1CCC=C1O | CC(=O)N1CCCC1=O | -194 | -196 | >99 |
| C=C(O)c1nc(N)co1 | CC(=O)c1nc(N)co1 | -31 | -35 | >99 |
| [O-][N+](O)=C1COOC1 | O=[N+]([O-])C1COOC1 | -54 | -52 | >99 |